# Conformers of C[N@]1[C@@H]2CCC[C@H](C(=O)[C@H]3CNc4cncnc43)[C@]21C(=O)O (calculated, gas phase, atoms numbered as in the SMILES, hydrogens last, from a machine-learned potential, ±0.004 eV)

| conformer | shape | ΔE (eV) |
| --- | --- | --- |
| 1 | C6-C7-C8-O9 10°; C7-C8-C10-C11 161°; C7-C19-C20-O21 -140°; C19-C20-O22-H40 180°; N2 on C3 equatorial; C8 on C7 equatorial; C20 on C19 axial; N2 on C19 equatorial | 0.000 |
| 2 | C6-C7-C8-O9 6°; C7-C8-C10-C11 159°; C7-C19-C20-O21 -152°; C19-C20-O22-H40 -180° | 0.088 |
| 3 | C6-C7-C8-O9 -14°; C7-C8-C10-C11 -106°; C7-C19-C20-O21 -93°; C19-C20-O22-H40 9°; hydrogen bond O22-H···N17 1.80 Å | 0.124 |